# Electron affinities of radicals (computed, isolated molecules, 298.15 K, ±0.5 kcal/mol)

radical,anion,electron affinity (kcal/mol)
CC(C)(C)C([O])COC(F)(F)F,CC(C)(C)C([O-])COC(F)(F)F,60.1
CC(C)(C)C(O)CC[O],CC(C)(C)C(O)CC[O-],61.9
CC(C)(C)C([O])CCO,CC(C)(C)C([O-])CCO,63.1